# Computed electron affinities of radicals (isolated molecules, 298.15 K, from a machine-learned potential, ±2 kJ/mol)

radical	anion	electron affinity (kJ/mol)
[CH2]C(=O)OCCC(C)SC	[CH2-]C(=O)OCCC(C)SC	191
CSC(C)C[CH]S(C)(=O)=O	CSC(C)C[CH-]S(C)(=O)=O	209
[CH2]S(=O)(=O)CCC(C)SC	[CH2-]S(=O)(=O)CCC(C)SC	229